Reaction enthalpies from bond strengths (computed, gas phase, 298.15 K, bond dissociation enthalpies in kcal/mol, machine-learned potential, ±0.5 kcal/mol)

CCC1COCS1 + Cl → CCl + CC1COCS1
Broken: C-C in CCC1COCS1 89.2, Cl-H in Cl 103.0
Formed: C-Cl in CCl 83.6, C-H in CC1COCS1 100.8
ΔH = 192.2 - 184.4 = 7.8 kcal/mol